Effects of one substituent (computed, gas phase, 298.15 K, ±2 kJ/mol)

**Bond dissociation enthalpy**

| substituent | molecule | product | bond dissociation enthalpy (kJ/mol) |
| --- | --- | --- | --- |
| dimethylphosphino | C=CCC(=N)OCP(C)C | [CH2]C=C + CP(C)CO[C]=N | 333 |
| trimethylsilyl | C=CCC(=N)OC[Si](C)(C)C | [CH2]C=C + C[Si](C)(C)CO[C]=N | 333 |
| phenyl | C=CCC(=N)OCc1ccccc1 | [CH2]C=C + N=[C]OCc1ccccc1 | 334 |
| H | C=CCC(=N)OC | [CH2]C=C + CO[C]=N | 335 |
| ethynyl | C#CCOC(=N)CC=C | C#CCO[C]=N + [CH2]C=C | 337 |
| fluoromethyl | C=CCC(=N)OCCF | [CH2]C=C + N=[C]OCCF | 338 |
| cyano | C=CCC(=N)OCC#N | [CH2]C=C + N#CCO[C]=N | 343 |

| substituent | molecule | product | bond dissociation enthalpy (kJ/mol) |
| --- | --- | --- | --- |
| aminomethyl | N#CC(N)(CN)CB(O)O | N#CC(N)([CH]B(O)O)CN + [H] | 394 |
| H | N#CC(N)CB(O)O | N#CC(N)[CH]B(O)O + [H] | 405 |
| phenyl | N#CC(N)(CB(O)O)c1ccccc1 | N#CC(N)([CH]B(O)O)c1ccccc1 + [H] | 405 |
| formyl | N#CC(N)(C=O)CB(O)O | N#CC(N)([CH]B(O)O)C=O + [H] | 405 |
| amino | N#CC(N)(N)CB(O)O | N#CC(N)(N)[CH]B(O)O + [H] | 406 |
| 4-cyanophenyl | N#Cc1ccc(C(N)(C#N)CB(O)O)cc1 | N#Cc1ccc(C(N)(C#N)[CH]B(O)O)cc1 + [H] | 407 |
| 2-oxopropyl | CC(=O)CC(N)(C#N)CB(O)O | CC(=O)CC(N)(C#N)[CH]B(O)O + [H] | 409 |

**Hydration of the carbonyl group with O**

| substituent | molecule | product | reaction enthalpy (kJ/mol) |
| --- | --- | --- | --- |
| methoxycarbonyl | COC(=O)CC(=O)CC(C)(C)C | COC(=O)CC(O)(O)CC(C)(C)C | -29 |
| nitro | CC(C)(C)CC(=O)C[N+](=O)[O-] | CC(C)(C)CC(O)(O)C[N+](=O)[O-] | -28 |
| azidocarbonyl | CC(C)(C)CC(=O)CC(=O)N=[N+]=[N-] | CC(C)(C)CC(O)(O)CC(=O)N=[N+]=[N-] | -26 |
| carboxy | CC(C)(C)CC(=O)CC(=O)O | CC(C)(C)CC(O)(O)CC(=O)O | -25 |
| phosphono | CC(C)(C)CC(=O)CP(=O)(O)O | CC(C)(C)CC(O)(O)CP(=O)(O)O | -25 |
| methylsulfonyl | CC(C)(C)CC(=O)CS(C)(=O)=O | CC(C)(C)CC(O)(O)CS(C)(=O)=O | -24 |
| chloro | CC(C)(C)CC(=O)CCl | CC(C)(C)CC(O)(O)CCl | -22 |
| dimethoxyphosphoryl | COP(=O)(CC(=O)CC(C)(C)C)OC | COP(=O)(CC(O)(O)CC(C)(C)C)OC | -22 |
| dimethylamino | CN(C)CC(=O)CC(C)(C)C | CN(C)CC(O)(O)CC(C)(C)C | -22 |
| amino | CC(C)(C)CC(=O)CN | CC(C)(C)CC(O)(O)CN | -21 |
| bromo | CC(C)(C)CC(=O)CBr | CC(C)(C)CC(O)(O)CBr | -21 |
| methoxy | COCC(=O)CC(C)(C)C | COCC(O)(O)CC(C)(C)C | -20 |
| cyano | CC(C)(C)CC(=O)CC#N | CC(C)(C)CC(O)(O)CC#N | -20 |
| mercapto | CC(C)(C)CC(=O)CS | CC(C)(C)CC(O)(O)CS | -20 |
| acetamido | CC(=O)NCC(=O)CC(C)(C)C | CC(=O)NCC(O)(O)CC(C)(C)C | -18 |
| vinyl | C=CCC(=O)CC(C)(C)C | C=CCC(O)(O)CC(C)(C)C | -18 |
| carbamoyl | CC(C)(C)CC(=O)CC(N)=O | CC(C)(C)CC(O)(O)CC(N)=O | -18 |
| fluoro | CC(C)(C)CC(=O)CF | CC(C)(C)CC(O)(O)CF | -18 |
| aminomethyl | CC(C)(C)CC(=O)CCN | CC(C)(C)CC(O)(O)CCN | -17 |
| nitroamino | CC(C)(C)CC(=O)CN[N+](=O)[O-] | CC(C)(C)CC(O)(O)CN[N+](=O)[O-] | -16 |
| ethynyl | C#CCC(=O)CC(C)(C)C | C#CCC(O)(O)CC(C)(C)C | -16 |
| cyclopropyl | CC(C)(C)CC(=O)CC1CC1 | CC(C)(C)CC(O)(O)CC1CC1 | -15 |
| trifluoromethyl | CC(C)(C)CC(=O)CC(F)(F)F | CC(C)(C)CC(O)(O)CC(F)(F)F | -15 |
| methylthio | CSCC(=O)CC(C)(C)C | CSCC(O)(O)CC(C)(C)C | -13 |
| acetoxy | CC(=O)OCC(=O)CC(C)(C)C | CC(=O)OCC(O)(O)CC(C)(C)C | -11 |
| phenyl | CC(C)(C)CC(=O)Cc1ccccc1 | CC(C)(C)CC(O)(O)Cc1ccccc1 | -11 |
| H | CC(=O)CC(C)(C)C | CC(C)(C)CC(C)(O)O | -11 |
| methylsulfonyloxy | CC(C)(C)CC(=O)COS(C)(=O)=O | CC(C)(C)CC(O)(O)COS(C)(=O)=O | -10 |
| hydroxy | CC(C)(C)CC(=O)CO | CC(C)(C)CC(O)(O)CO | -10 |
| methyl | CCC(=O)CC(C)(C)C | CCC(O)(O)CC(C)(C)C | -8 |
| hydroxymethyl | CC(C)(C)CC(=O)CCO | CC(C)(C)CC(O)(O)CCO | -8 |
| ethyl | CCCC(=O)CC(C)(C)C | CCCC(O)(O)CC(C)(C)C | -7 |
| benzyl | CC(C)(C)CC(=O)CCc1ccccc1 | CC(C)(C)CC(O)(O)CCc1ccccc1 | -3 |
| isopropyl | CC(C)CC(=O)CC(C)(C)C | CC(C)CC(O)(O)CC(C)(C)C | 1 |
| tert-butyl | CC(C)(C)CC(=O)CC(C)(C)C | CC(C)(C)CC(O)(O)CC(C)(C)C | 6 |